**Bond lengths and angles (computed, gas phase, atoms numbered as in the SMILES, hydrogens last)**

CCC(=O)SCO

| bond | length (Å) |
| --- | --- |
| C1-C2 | 1.519 |
| C2-C3 | 1.510 |
| C3=O4 | 1.212 |
| C3-S5 | 1.771 |
| S5-C6 | 1.826 |
| C6-O7 | 1.390 |

| angle | value (degrees) |
| --- | --- |
| C1-C2-C3 | 112.6 |
| C2-C3-O4 | 123.6 |
| C2-C3-S5 | 114.3 |
| O4-C3-S5 | 122.1 |
| C3-S5-C6 | 97.0 |
| S5-C6-O7 | 113.8 |

CCC(=O)SCOC(C)=O

| bond | length (Å) |
| --- | --- |
| C1-C2 | 1.518 |
| C2-C3 | 1.510 |
| C3=O4 | 1.202 |
| C3-S5 | 1.793 |
| S5-C6 | 1.784 |
| C6-O7 | 1.429 |
| O7-C8 | 1.351 |
| C8-C9 | 1.498 |
| C8=O10 | 1.203 |

| angle | value (degrees) |
| --- | --- |
| C1-C2-C3 | 112.4 |
| C2-C3-O4 | 124.6 |
| C2-C3-S5 | 112.8 |
| O4-C3-S5 | 122.5 |
| C3-S5-C6 | 98.5 |
| S5-C6-O7 | 108.8 |
| C6-O7-C8 | 113.8 |
| O7-C8-C9 | 110.8 |
| O7-C8-O10 | 123.1 |
| C9-C8-O10 | 126.1 |

CCC(=O)SC[SiH3]

| bond | length (Å) |
| --- | --- |
| C1-C2 | 1.527 |
| C2-C3 | 1.508 |
| C3=O4 | 1.208 |
| C3-S5 | 1.772 |
| S5-C6 | 1.806 |
| C6-Si7 | 1.878 |

| angle | value (degrees) |
| --- | --- |
| C1-C2-C3 | 109.6 |
| C2-C3-O4 | 123.5 |
| C2-C3-S5 | 113.6 |
| O4-C3-S5 | 122.9 |
| C3-S5-C6 | 99.0 |
| S5-C6-Si7 | 110.4 |

CCC(=O)SCc1ccc(C#N)cc1

| bond | length (Å) |
| --- | --- |
| C1-C2 | 1.519 |
| C2-C3 | 1.511 |
| C3=O4 | 1.206 |
| C3-S5 | 1.780 |
| S5-C6 | 1.815 |
| C6-C7 | 1.499 |
| C7:C8 | 1.395 |
| C8:C9 | 1.387 |
| C9:C10 | 1.395 |
| C10-C11 | 1.434 |
| C11#N12 | 1.158 |
| C10:C13 | 1.396 |
| C13:C14 | 1.385 |
| C14:C7 | 1.396 |

| angle | value (degrees) |
| --- | --- |
| C1-C2-C3 | 112.4 |
| C2-C3-O4 | 124.2 |
| C2-C3-S5 | 112.9 |
| O4-C3-S5 | 122.9 |
| C3-S5-C6 | 99.4 |
| S5-C6-C7 | 112.7 |
| C6-C7-C8 | 120.6 |
| C6-C7-C14 | 120.1 |
| C8-C7-C14 | 119.2 |
| C7-C8-C9 | 120.5 |
| C8-C9-C10 | 119.8 |
| C9-C10-C11 | 119.9 |
| C9-C10-C13 | 120.1 |
| C11-C10-C13 | 119.9 |